Calculated bond dissociation enthalpy by substituent (isolated molecules, 298.15 K, from a machine-learned potential, ±0.5 kcal/mol):

substituent: molecule; product; bond dissociation enthalpy (kcal/mol)
dimethylamino: CN(C)CC(=O)OCP(C)C; [CH2]N(C)C + CP(C)CO[C]=O; 83.4
formyl: CP(C)COC(=O)CC=O; CP(C)CO[C]=O + [CH2]C=O; 84.0
fluoro: CP(C)COC(=O)CF; CP(C)CO[C]=O + [CH2]F; 90.4
methylsulfinyl: CP(C)COC(=O)CS(C)=O; CP(C)CO[C]=O + [CH2]S(C)=O; 91.7
methoxymethyl: COCCC(=O)OCP(C)C; [CH2]COC + CP(C)CO[C]=O; 94.9

H: COC(=O)C(C)C#N; C[CH]C(=O)OC + [C]#N; 109.4
ethynyl: C#CCC(C#N)C(=O)OC; C#CC[CH]C(=O)OC + [C]#N; 109.8
hydroxymethyl: COC(=O)C(C#N)CCO; COC(=O)[CH]CCO + [C]#N; 109.8
methoxy: COCC(C#N)C(=O)OC; COC[CH]C(=O)OC + [C]#N; 110.8
2-furyl: COC(=O)C(C#N)Cc1ccco1; COC(=O)[CH]Cc1ccco1 + [C]#N; 110.8

cyclobutyl: FC(F)(F)O[SiH2]CC1CCC1; FC(F)(F)O[SiH2][CH]C1CCC1 + [H]; 96.6
tert-butyl: CC(C)(C)C[SiH2]OC(F)(F)F; CC(C)(C)[CH][SiH2]OC(F)(F)F + [H]; 97.1
ethyl: CCC[SiH2]OC(F)(F)F; CC[CH][SiH2]OC(F)(F)F + [H]; 97.1
chloromethyl: FC(F)(F)O[SiH2]CCCl; FC(F)(F)O[SiH2][CH]CCl + [H]; 98.3
dihydroxyboryl: OB(O)C[SiH2]OC(F)(F)F; OB(O)[CH][SiH2]OC(F)(F)F + [H]; 98.5